Computed conformers (isolated molecules, atoms numbered as in the SMILES, hydrogens last, ±0.1 kcal/mol):

C=C[C@@H](O/C=C/P(C)C)C(C)=O:

{"conformer": "1", "shape": "C1-C2-C3-O4 -4°; C2-C3-O4-C5 -169°; C3-O4-C5-C6 -3°; C5-C6-P7-C8 -131°; C2-C3-C10-C11 -90°", "relative_energy_kcal_per_mol": 0.00}
{"conformer": "2", "shape": "C1-C2-C3-O4 -6°; C2-C3-O4-C5 -77°; C3-O4-C5-C6 175°; C5-C6-P7-C8 128°; C2-C3-C10-C11 -101°", "relative_energy_kcal_per_mol": 2.11}
{"conformer": "3", "shape": "C1-C2-C3-O4 -2°; C2-C3-O4-C5 -164°; C3-O4-C5-C6 -167°; C5-C6-P7-C8 -132°; C2-C3-C10-C11 -95°", "relative_energy_kcal_per_mol": 2.17}
{"conformer": "4", "shape": "C1-C2-C3-O4 147°; C2-C3-O4-C5 -75°; C3-O4-C5-C6 0°; C5-C6-P7-C8 128°; C2-C3-C10-C11 -92°", "relative_energy_kcal_per_mol": 2.30}

O=C(Oc1ccnnn1)c1nc2cccnc2o1:

{"conformer": "1", "shape": "O1-C2-O3-C4 3°; C2-O3-C4-C5 44°; O1-C2-C10-N11 -179°", "relative_energy_kcal_per_mol": 0.00}
{"conformer": "2", "shape": "O1-C2-O3-C4 136°; C2-O3-C4-C5 157°; O1-C2-C10-N11 159°", "relative_energy_kcal_per_mol": 0.08}
{"conformer": "3", "shape": "O1-C2-O3-C4 -8°; C2-O3-C4-C5 107°; O1-C2-C10-N11 -4°", "relative_energy_kcal_per_mol": 0.91}
{"conformer": "4", "shape": "O1-C2-O3-C4 133°; C2-O3-C4-C5 163°; O1-C2-C10-N11 -18°", "relative_energy_kcal_per_mol": 1.29}

COc1cccc(OC(=O)[C@@H]2CCC[C@@]2(O)Cl)c1:

{"conformer": "1", "shape": "C1-O2-C3-C4 180°; C6-C7-O8-C9 84°; C7-O8-C9-O10 0°; O8-C9-C11-C12 -92°; C14-C15-O16-H32 -159°; hydrogen bond O16-H···O10 1.90 Å", "relative_energy_kcal_per_mol": 0.00}
{"conformer": "2", "shape": "C1-O2-C3-C4 -178°; C6-C7-O8-C9 123°; C7-O8-C9-O10 -1°; O8-C9-C11-C12 -90°; C14-C15-O16-H32 -161°; hydrogen bond O16-H···O10 1.91 Å", "relative_energy_kcal_per_mol": 0.01}
{"conformer": "3", "shape": "C1-O2-C3-C4 1°; C6-C7-O8-C9 -78°; C7-O8-C9-O10 0°; O8-C9-C11-C12 -92°; C14-C15-O16-H32 -159°; hydrogen bond O16-H···O10 1.89 Å", "relative_energy_kcal_per_mol": 0.10}
{"conformer": "4", "shape": "C1-O2-C3-C4 -178°; C6-C7-O8-C9 123°; C7-O8-C9-O10 -6°; O8-C9-C11-C12 32°; C14-C15-O16-H32 -171°", "relative_energy_kcal_per_mol": 2.80}
{"conformer": "5", "shape": "C1-O2-C3-C4 178°; C6-C7-O8-C9 -118°; C7-O8-C9-O10 -2°; O8-C9-C11-C12 -71°; C14-C15-O16-H32 -65°; hydrogen bond O16-H···O10 1.98 Å", "relative_energy_kcal_per_mol": 4.11}

COc1cccc(OC(=O)[C@@H]2CCC[C@]2(O)Cl)c1:

{"conformer": "1", "shape": "C1-O2-C3-C4 -179°; C6-C7-O8-C9 113°; C7-O8-C9-O10 -7°; O8-C9-C11-C12 -10°; C14-C15-O16-H32 164°; hydrogen bond O16-H···O10 2.04 Å", "relative_energy_kcal_per_mol": 0.00}
{"conformer": "2", "shape": "C1-O2-C3-C4 -179°; C6-C7-O8-C9 -66°; C7-O8-C9-O10 -6°; O8-C9-C11-C12 -10°; C14-C15-O16-H32 165°; hydrogen bond O16-H···O10 2.06 Å", "relative_energy_kcal_per_mol": 0.68}
{"conformer": "3", "shape": "C1-O2-C3-C4 -2°; C6-C7-O8-C9 78°; C7-O8-C9-O10 -3°; O8-C9-C11-C12 -12°; C14-C15-O16-H32 166°; hydrogen bond O16-H···O10 2.06 Å", "relative_energy_kcal_per_mol": 0.98}
{"conformer": "4", "shape": "C1-O2-C3-C4 178°; C6-C7-O8-C9 -125°; C7-O8-C9-O10 0°; O8-C9-C11-C12 -18°; C14-C15-O16-H32 168°; hydrogen bond O16-H···O10 2.07 Å", "relative_energy_kcal_per_mol": 0.98}
{"conformer": "5", "shape": "C1-O2-C3-C4 0°; C6-C7-O8-C9 73°; C7-O8-C9-O10 -1°; O8-C9-C11-C12 -14°; C14-C15-O16-H32 166°; hydrogen bond O16-H···O10 2.06 Å", "relative_energy_kcal_per_mol": 1.00}

CCNS(=O)(=O)c1cccc(C(C)C)c1:

{"conformer": "1", "shape": "C1-C2-N3-S4 171°; C2-N3-S4-O5 176°; N3-S4-C7-C8 86°; C10-C11-C12-C13 117°", "relative_energy_kcal_per_mol": 0.00}
{"conformer": "2", "shape": "C1-C2-N3-S4 171°; C2-N3-S4-O5 176°; N3-S4-C7-C8 -92°; C10-C11-C12-C13 -120°", "relative_energy_kcal_per_mol": 0.15}
{"conformer": "3", "shape": "C1-C2-N3-S4 171°; C2-N3-S4-O5 176°; N3-S4-C7-C8 86°; C10-C11-C12-C13 -61°", "relative_energy_kcal_per_mol": 0.22}
{"conformer": "4", "shape": "C1-C2-N3-S4 -171°; C2-N3-S4-O5 52°; N3-S4-C7-C8 92°; C10-C11-C12-C13 65°", "relative_energy_kcal_per_mol": 0.26}
{"conformer": "5", "shape": "C1-C2-N3-S4 -177°; C2-N3-S4-O5 -31°; N3-S4-C7-C8 77°; C10-C11-C12-C13 118°", "relative_energy_kcal_per_mol": 0.97}

COC(=O)c1nonc1[C@@H](O)[C@@H]1CCCN1:

{"conformer": "1", "shape": "C1-O2-C3-O4 0°; O2-C3-C5-N6 34°; N8-C9-C10-O11 134°; C9-C10-O11-H21 46°; C9-C10-C12-C13 60°; hydrogen bond O11-H···O4 1.88 Å", "relative_energy_kcal_per_mol": 0.00}
{"conformer": "2", "shape": "C1-O2-C3-O4 -1°; O2-C3-C5-N6 -4°; N8-C9-C10-O11 -127°; C9-C10-O11-H21 -69°; C9-C10-C12-C13 -67°; hydrogen bond O11-H···O4 1.93 Å", "relative_energy_kcal_per_mol": 2.54}
{"conformer": "3", "shape": "C1-O2-C3-O4 1°; O2-C3-C5-N6 11°; N8-C9-C10-O11 126°; C9-C10-O11-H21 62°; C9-C10-C12-C13 172°; hydrogen bond O11-H···O4 1.96 Å", "relative_energy_kcal_per_mol": 3.18}
{"conformer": "4", "shape": "C1-O2-C3-O4 0°; O2-C3-C5-N6 11°; N8-C9-C10-O11 125°; C9-C10-O11-H21 63°; C9-C10-C12-C13 170°; hydrogen bond O11-H···O4 1.97 Å", "relative_energy_kcal_per_mol": 3.20}
{"conformer": "5", "shape": "C1-O2-C3-O4 1°; O2-C3-C5-N6 8°; N8-C9-C10-O11 130°; C9-C10-O11-H21 63°; C9-C10-C12-C13 174°; hydrogen bond O11-H···O4 1.94 Å", "relative_energy_kcal_per_mol": 3.41}